**Bonds broken and formed, computed (isolated molecules, 298.15 K, bond dissociation enthalpies in kcal/mol, ±0.6 kcal/mol)**

CSc1cc2ccc(C(=O)O)cc2o1 + S -> CSc1cc2ccc(S)cc2o1 + O=CO; broken C-C in CSc1cc2ccc(C(=O)O)cc2o1 107.6, S-H in S 90.9; formed C-S in CSc1cc2ccc(S)cc2o1 87.6, C-H in O=CO 98.4; ΔH 198.5 - 186.0 = 12.5 kcal/mol

OC1C=CC(c2ccc(F)cc2)C=C1 + CCl -> CO + Fc1ccc(C2C=CC(Cl)C=C2)cc1; broken O-C in OC1C=CC(c2ccc(F)cc2)C=C1 71.3, C-Cl in CCl 83.6; formed O-C in CO 91.8, C-Cl in Fc1ccc(C2C=CC(Cl)C=C2)cc1 61.3; ΔH 154.9 - 153.1 = 1.8 kcal/mol

N#CCC(=O)NCN + C -> CCN + N#CCC(N)=O; broken C-N in N#CCC(=O)NCN 96.0, C-H in C 104.7; formed C-C in CCN 82.5, N-H in N#CCC(N)=O 115.4; ΔH 200.7 - 197.9 = 2.8 kcal/mol